## Calculated reaction enthalpies from bond strengths (isolated molecules, 298.15 K, bond dissociation enthalpies in kJ/mol, ±2 kJ/mol)

C=CCCC(C)C=C + Cl → C=CCl + C=CC(C)CC
Broken: C-C in C=CCCC(C)C=C 420, Cl-H in Cl 431
Formed: C-Cl in C=CCl 396, C-H in C=CC(C)CC 424
ΔH = 851 - 820 = 31 kJ/mol

C=CCCC(C=C)C(=O)O + OO → C=CO + C=CC(CCO)C(=O)O
Broken: C-C in C=CCCC(C=C)C(=O)O 422, O-O in OO 210
Formed: C-O in C=CO 459, C-O in C=CC(CCO)C(=O)O 396
ΔH = 632 - 855 = -223 kJ/mol